Conformers (calculated, isolated molecules, atoms numbered as in the SMILES, hydrogens last, ±0.1 kcal/mol)

CC(C)[P@@H]CC(F)F

conformer,shape,ΔE (kcal/mol)
1,C1-C2-P4-C5 -170°; C2-P4-C5-C6 54°; P4-C5-C6-F7 170°,0.00
2,C1-C2-P4-C5 -165°; C2-P4-C5-C6 175°; P4-C5-C6-F7 177°,0.26
3,C1-C2-P4-C5 76°; C2-P4-C5-C6 -176°; P4-C5-C6-F7 178°,0.75
4,C1-C2-P4-C5 76°; C2-P4-C5-C6 170°; P4-C5-C6-F7 -178°,1.25
5,C1-C2-P4-C5 -164°; C2-P4-C5-C6 -79°; P4-C5-C6-F7 61°,1.27

CC(C)[P@@H]CF

conformer,shape,ΔE (kcal/mol)
1,C1-C2-P4-C5 -165°; C2-P4-C5-F6 47°,0.00
2,C1-C2-P4-C5 54°; C2-P4-C5-F6 49°,1.29
3,C1-C2-P4-C5 -52°; C2-P4-C5-F6 61°,1.45
4,C1-C2-P4-C5 72°; C2-P4-C5-F6 -86°,2.43
5,C1-C2-P4-C5 -161°; C2-P4-C5-F6 -180°,2.75

CC(C)[P@@H]Cc1ccccc1

conformer,shape,ΔE (kcal/mol)
1,C1-C2-P4-C5 -164°; C2-P4-C5-C6 48°; P4-C5-C6-C7 76°,0.00
2,C1-C2-P4-C5 75°; C2-P4-C5-C6 50°; P4-C5-C6-C7 80°,0.03
3,C1-C2-P4-C5 91°; C2-P4-C5-C6 -70°; P4-C5-C6-C7 112°,1.10
4,C1-C2-P4-C5 74°; C2-P4-C5-C6 164°; P4-C5-C6-C7 86°,1.11
5,C1-C2-P4-C5 -41°; C2-P4-C5-C6 -73°; P4-C5-C6-C7 -58°,1.48

CCC[P@@H]CN

conformer,shape,ΔE (kcal/mol)
1,C1-C2-C3-P4 178°; C2-C3-P4-C5 -65°; C3-P4-C5-N6 -77°; P4-C5-N6-H17 180°,0.00
2,C1-C2-C3-P4 -178°; C2-C3-P4-C5 -176°; C3-P4-C5-N6 -79°; P4-C5-N6-H17 179°,0.09
3,C1-C2-C3-P4 65°; C2-C3-P4-C5 176°; C3-P4-C5-N6 -78°; P4-C5-N6-H17 177°,0.22
4,C1-C2-C3-P4 179°; C2-C3-P4-C5 81°; C3-P4-C5-N6 -85°; P4-C5-N6-H17 -177°,0.31
5,C1-C2-C3-P4 178°; C2-C3-P4-C5 79°; C3-P4-C5-N6 170°; P4-C5-N6-H17 -60°,0.40

CCC[P@@H]O

conformer,shape,ΔE (kcal/mol)
1,C1-C2-C3-P4 178°; C2-C3-P4-O5 -48°; C3-P4-O5-H14 -137°,0.00
2,C1-C2-C3-P4 180°; C2-C3-P4-O5 78°; C3-P4-O5-H14 -137°,0.17
3,C1-C2-C3-P4 -178°; C2-C3-P4-O5 -164°; C3-P4-O5-H14 -136°,0.62
4,C1-C2-C3-P4 -64°; C2-C3-P4-O5 -39°; C3-P4-O5-H14 -136°,0.64